# Computed geometry (gas phase, Å, at the energy minimum)

11
C5H3Br2N
H 1.102 1.055 2.161
N 1.647 0.047 0.452
C -0.130 -0.558 -1.045
C -1.070 0.020 -0.201
H 1.956 -0.964 -1.318
Br -2.903 0.019 -0.596
C 0.732 0.601 1.252
Br -0.591 -1.390 -2.661
C -0.627 0.614 0.974
H -1.329 1.073 1.653
C 1.213 -0.517 -0.671
SMILES: Brc1ccncc1Br

46
C18H23N3O2
H 4.553 -0.237 -0.824
H -2.213 -0.523 -2.796
N 0.578 -0.745 2.492
C 0.915 -0.827 -1.979
H -0.326 2.406 -2.311
N -0.589 0.096 0.659
C -2.821 -0.578 -0.104
H 0.953 -2.563 -0.738
C 3.543 -0.417 -1.164
C 3.394 -2.392 0.412
H 2.337 0.428 2.898
H -4.361 -2.243 -0.176
H -1.358 -1.339 2.045
C -3.122 2.514 -0.516
C -2.277 2.191 -1.722
H 2.979 -3.400 0.317
O 3.137 -1.861 1.701
H 3.500 1.286 -2.464
C 1.275 0.395 3.088
C -1.273 -0.025 -2.572
C -1.492 0.965 -1.457
H 0.755 1.342 3.055
N -0.833 2.282 -1.443
H -0.946 0.507 -3.472
C -1.807 0.496 -0.031
H 1.174 0.943 -3.179
H -3.184 3.583 -0.318
C 2.946 0.443 -2.075
C -0.752 -0.425 1.998
H -0.098 -0.601 0.115
H -2.628 2.412 -2.722
H 1.376 -1.414 4.380
H 4.477 -2.462 0.322
C 0.717 -0.676 3.947
H 2.189 -1.652 1.772
C 1.627 0.254 -2.483
C -3.643 -1.461 -0.139
C 2.831 -1.512 -0.671
H -1.593 2.345 1.007
C 1.530 -1.723 -1.107
H -3.101 1.507 1.434
H -0.178 -0.453 4.514
H -1.238 0.339 2.619
O -0.397 -1.099 -2.258
C -2.424 1.759 0.621
H -4.133 2.134 -0.675
SMILES: C#C[C@]1(NCN2CC2)CC[C@H]2N[C@]21COc1cccc(CO)c1

30
C11H13N3O3
C 3.966 -0.655 -2.641
H -1.665 -1.731 1.968
H 4.943 -0.948 -2.995
C 3.258 -1.490 -1.784
H -1.336 1.986 0.849
O -0.405 0.220 3.280
C 1.510 -0.031 -1.679
H 1.631 1.791 -2.790
N 2.050 -1.194 -1.303
H -3.539 1.658 1.710
H -3.105 -0.664 3.274
C -1.711 -0.150 0.500
C -2.794 1.061 2.238
C 3.393 0.551 -3.023
C -2.410 -1.150 1.419
H 3.915 1.225 -3.686
C 0.150 0.292 -1.134
H -2.407 0.183 -0.272
N -3.235 -0.339 2.330
C 2.136 0.872 -2.534
C -0.459 -0.688 -0.160
C -1.524 1.075 1.405
H 0.299 -0.984 0.566
O -0.428 1.300 -1.486
H -0.687 -1.602 -0.716
H -2.647 1.499 3.223
H -3.025 -1.842 0.845
H 3.677 -2.436 -1.468
N -0.300 0.870 2.248
O 0.749 1.323 1.814
SMILES: O=C(C[C@H]1CNC[C@H]1[N+](=O)[O-])c1ccccn1

30
C11H13N3O3
H 1.146 -0.974 5.358
C -1.269 -0.050 -2.715
N 2.187 0.082 -2.381
C 0.856 -0.776 3.238
H -1.583 -0.788 -0.061
O 1.461 -0.814 0.502
C 0.329 -0.503 0.812
C -0.078 -0.459 2.255
H -2.023 0.644 -2.334
C 0.902 0.739 -1.987
C 0.454 -0.733 4.564
C -0.712 -0.149 -0.222
H -1.216 -0.327 5.868
H -1.774 -0.966 -3.011
H -0.176 2.365 -2.886
H 1.132 1.783 -3.922
C -0.857 -0.374 4.850
H 1.173 1.405 -1.175
C -0.187 -0.287 -1.637
H -0.087 -0.139 -4.356
O 3.222 0.603 -2.005
C 0.352 1.473 -3.231
O 2.119 -0.892 -3.121
H 0.239 -1.280 -1.770
N -1.342 -0.112 2.516
C -1.713 -0.073 3.796
H 1.859 -1.046 2.943
H -2.740 0.210 3.987
H -1.071 0.864 -0.019
N -0.606 0.574 -3.856
SMILES: O=C(C[C@H]1CNC[C@@H]1[N+](=O)[O-])c1ccccn1